Conformers (calculated, gas phase, atoms numbered as in the SMILES, hydrogens last, machine-learned potential, ±0.4 kJ/mol)

C#CC/C=C/[C@@H]1C[C@H]1CC

conformer: shape | energy above the lowest (kJ/mol)
- 1: C2-C3-C4-C5 0°; C4-C5-C6-C7 -18°; C7-C8-C9-C10 152° | 0.00
- 2: C2-C3-C4-C5 0°; C4-C5-C6-C7 -20°; C7-C8-C9-C10 -84° | 0.47
- 3: C2-C3-C4-C5 -1°; C4-C5-C6-C7 94°; C7-C8-C9-C10 155° | 0.77
- 4: C2-C3-C4-C5 1°; C4-C5-C6-C7 33°; C7-C8-C9-C10 -84° | 2.98
- 5: C2-C3-C4-C5 123°; C4-C5-C6-C7 32°; C7-C8-C9-C10 153° | 4.20

CC(C)(C)[C@@H]1CCC[C@@H](CO[C@@H]2Cc3nc(Cl)ncc32)[C@@]1(N)S

- 1: C1-C2-C5-C6 172°; C8-C9-C10-O11 180°; C9-C10-O11-C12 -177°; C10-O11-C12-C13 176°; C9-C21-N22-H47 171°; hydrogen bond N22-H···O11 2.13 Å | 0.00
- 2: C1-C2-C5-C6 173°; C8-C9-C10-O11 177°; C9-C10-O11-C12 179°; C10-O11-C12-C13 -78°; C9-C21-N22-H47 171°; hydrogen bond N22-H···O11 2.12 Å | 3.38
- 3: C1-C2-C5-C6 84°; C8-C9-C10-O11 -65°; C9-C10-O11-C12 -169°; C10-O11-C12-C13 171°; C9-C21-N22-H47 167°; C2 on C5 equatorial; C10 on C9 axial; N22 on C21 axial; S23 on C21 equatorial | 6.69
- 4: C1-C2-C5-C6 166°; C8-C9-C10-O11 -56°; C9-C10-O11-C12 -177°; C10-O11-C12-C13 170°; C9-C21-N22-H47 170°; C2 on C5 equatorial; C10 on C9 axial; N22 on C21 axial; S23 on C21 equatorial | 8.77
- 5: C1-C2-C5-C6 42°; C8-C9-C10-O11 72°; C9-C10-O11-C12 172°; C10-O11-C12-C13 -76°; C9-C21-N22-H47 174°; C2 on C5 equatorial; C10 on C9 axial; N22 on C21 axial; S23 on C21 equatorial | 12.38

CC(C)(C)[C@@H]1CCC[C@@H](CO[C@@H]2Cc3nc(Cl)ncc32)[C@]1(N)S

- 1: C1-C2-C5-C6 41°; C8-C9-C10-O11 -57°; C9-C10-O11-C12 -173°; C10-O11-C12-C13 172°; C9-C21-N22-H47 -50°; C2 on C5 equatorial; C10 on C9 axial; N22 on C21 equatorial; S23 on C21 axial | 0.00
- 2: C1-C2-C5-C6 -77°; C8-C9-C10-O11 77°; C9-C10-O11-C12 -177°; C10-O11-C12-C13 174°; C9-C21-N22-H47 -163°; C2 on C5 equatorial; C10 on C9 axial; N22 on C21 equatorial; S23 on C21 axial | 4.82
- 3: C1-C2-C5-C6 165°; C8-C9-C10-O11 79°; C9-C10-O11-C12 -172°; C10-O11-C12-C13 176°; C9-C21-N22-H47 -163°; C2 on C5 equatorial; C10 on C9 axial; N22 on C21 equatorial; S23 on C21 axial | 4.95
- 4: C1-C2-C5-C6 171°; C8-C9-C10-O11 -69°; C9-C10-O11-C12 179°; C10-O11-C12-C13 173°; C9-C21-N22-H47 -67° | 8.07
- 5: C1-C2-C5-C6 -43°; C8-C9-C10-O11 173°; C9-C10-O11-C12 -165°; C10-O11-C12-C13 169°; C9-C21-N22-H47 64°; C2 on C5 equatorial; C10 on C9 axial; N22 on C21 equatorial; S23 on C21 axial; hydrogen bond N22-H···O11 2.03 Å | 8.48

CC(C)(C)[C@@H]1CCC[C@@H](CO[C@H]2Cc3nc(Cl)ncc32)[C@@]1(N)S

- 1: C1-C2-C5-C6 47°; C8-C9-C10-O11 178°; C9-C10-O11-C12 174°; C10-O11-C12-C13 76°; C9-C21-N22-H47 52°; hydrogen bond N22-H···O11 2.12 Å | 0.00
- 2: C1-C2-C5-C6 -33°; C8-C9-C10-O11 -67°; C9-C10-O11-C12 173°; C10-O11-C12-C13 -173°; C9-C21-N22-H47 178°; C2 on C5 axial; C10 on C9 equatorial; N22 on C21 equatorial; S23 on C21 axial | 7.07
- 3: C1-C2-C5-C6 -152°; C8-C9-C10-O11 -55°; C9-C10-O11-C12 175°; C10-O11-C12-C13 -170°; C9-C21-N22-H47 50°; C2 on C5 equatorial; C10 on C9 axial; N22 on C21 axial; S23 on C21 equatorial | 8.66
- 4: C1-C2-C5-C6 -36°; C8-C9-C10-O11 -66°; C9-C10-O11-C12 170°; C10-O11-C12-C13 -172°; C9-C21-N22-H47 56°; C2 on C5 equatorial; C10 on C9 axial; N22 on C21 axial; S23 on C21 equatorial | 10.00
- 5: C1-C2-C5-C6 -149°; C8-C9-C10-O11 -63°; C9-C10-O11-C12 -164°; C10-O11-C12-C13 -52°; C9-C21-N22-H47 178°; C2 on C5 axial; C10 on C9 equatorial; N22 on C21 equatorial; S23 on C21 axial | 12.13